Isomers (calculated, gas phase, 298.15 K)

C12H11F3O (±1.1 kJ/mol)

| isomer | enthalpy above the lowest of these (kJ/mol) |
| --- | --- |
| O=C[C@H]1CC[C@H]1c1ccc(C(F)(F)F)cc1 | 3 |
| O=C[C@H]1CC[C@@H]1c1ccc(C(F)(F)F)cc1 | 0 |

C9H9ClN4O (±3 kJ/mol)

| isomer | enthalpy above the lowest of these (kJ/mol) |
| --- | --- |
| Cc1ncc(Cl)c(CNc2cnoc2)n1 | 35 |
| C#Cc1cc(C(=O)C[C@H](Cl)NN)ncn1 | 126 |
| Cc1ncc([C@H](CCl)c2cncnn2)o1 | 0 |
| NCc1c[nH]c(Cl)c1/C=C/c1cnno1 | 92 |

C15H13FO2 (±1.2 kJ/mol)

| isomer | enthalpy above the lowest of these (kJ/mol) |
| --- | --- |
| O=C1[C@@H](c2ccc(F)cc2)CC[C@H]1c1ccco1 | 0 |
| O=C1[C@H](c2ccc(F)cc2)CC[C@H]1c1ccco1 | 1 |

C7H13FN2 (±0.8 kJ/mol)

| isomer | enthalpy above the lowest of these (kJ/mol) |
| --- | --- |
| C=C[C@H](CF)N/C=C\CN | 0 |
| C=C[C@H](CF)N/C=C/CN | 0 |

C17H26ClNO5 (±1.4 kJ/mol)

| isomer | enthalpy above the lowest of these (kJ/mol) |
| --- | --- |
| Cc1c(O)c(CCO)c(O[C@H](C)C=O)c(CCl)c1[C@H](CO)N(C)C | 1 |
| Cc1c(O)c(CCO)c(O[C@H](C)C=O)c(CCl)c1[C@@H](CO)N(C)C | 0 |

C8H12N2 (±1.9 kJ/mol)

| isomer | enthalpy above the lowest of these (kJ/mol) |
| --- | --- |
| C=Cc1c[nH]c(C(C)C)n1 | 70 |
| CCc1nc(C2CC2)c[nH]1 | 109 |
| Cc1cccc(N(C)C)n1 | 61 |
| CCc1cnccc1CN | 64 |
| CC(C)c1cccc(N)n1 | 0 |
| CCc1c[nH]c(C2CC2)n1 | 107 |
| Cc1cnccc1N(C)C | 96 |
| C=Cc1nc(C(C)C)c[nH]1 | 72 |